**Enthalpies of isomers, computed (gas phase, 298.15 K, ±0.2 kcal/mol)**

**C8H12BNO2S**

isomer,ΔH relative to the lowest isomer listed (kcal/mol)
CN(/C=C\B(O)O)Cc1cccs1,6.6
CN(/C=C/B(O)O)Cc1cccs1,0.0

**C12H13NO**

isomer,ΔH relative to the lowest isomer listed (kcal/mol)
NC(=O)[C@@H]1C[C@@H]1/C=C\c1ccccc1,2.8
NC(=O)[C@@H]1C[C@H]1/C=C\c1ccccc1,1.3
NC(=O)[C@@H]1C[C@@H]1/C=C/c1ccccc1,0.7
NC(=O)[C@@H]1C[C@H]1/C=C/c1ccccc1,0.0

**C13H11FO2**

isomer,ΔH relative to the lowest isomer listed (kcal/mol)
CC#C[C@@H](O)/C=C\C(=O)c1ccc(F)cc1,0.4
CC#C[C@@H](O)/C=C/C(=O)c1ccc(F)cc1,0.0